Calculated positions (nm), a relaxed molecule. Atoms in the order of the SMILES, hydrogens last

**O=C(/C=C\CCO)OCBr**

Bonds of each atom but hydrogen, with their lengths:
O1: C2 0.1204
C2: O1 0.1204, C3 0.1469, O8 0.1369
C3: C2 0.1469, C4 0.1339, H11 0.1080
C4: C3 0.1339, C5 0.1497, H12 0.1083
C5: C4 0.1497, C6 0.1519, H13 0.1090, H14 0.1086
C6: C5 0.1519, O7 0.1423, H15 0.1092, H16 0.1092
O7: C6 0.1423, H17 0.0957
O8: C2 0.1369, C9 0.1396
C9: O8 0.1396, Br10 0.1946, H18 0.1083, H19 0.1080
Br10: C9 0.1946

Double bonds: O1=C2, C3=C4

Angles: O1–C2–C3 128°, O1–C2–O8 122°, C3–C2–O8 110°, C2–C3–C4 124°, C3–C4–C5 127°, C4–C5–C6 111°, C5–C6–O7 108°, C2–O8–C9 116°, O8–C9–Br10 111°

O1: at (-0.1308, -0.0622, -0.0396)
C2: at (-0.0252, -0.1187, -0.0524)
C3: at (0.1097, -0.0611, -0.0450)
C4: at (0.1353, 0.0702, -0.0387)
C5: at (0.0358, 0.1820, -0.0379)
C6: at (0.0016, 0.2239, 0.1040)
O7: at (0.1217, 0.2690, 0.1655)
O8: at (-0.0165, -0.2531, -0.0768)
C9: at (-0.1382, -0.3214, -0.0812)
Br10: at (-0.1966, -0.3741, 0.0968)
H11: at (0.1908, -0.1324, -0.0448)
H12: at (0.2394, 0.0991, -0.0311)
H13: at (0.0787, 0.2679, -0.0895)
H14: at (-0.0561, 0.1527, -0.0879)
H15: at (-0.0405, 0.1387, 0.1578)
H16: at (-0.0729, 0.3037, 0.1013)
H17: at (0.1034, 0.2884, 0.2574)
H18: at (-0.2175, -0.2598, -0.1218)
H19: at (-0.1220, -0.4129, -0.1363)